**Molecules in contact, computed (isolated molecules, best geometry found, against the relaxed molecules far apart, ±0.4 kJ/mol)**

pair,energy gained on contact (kJ/mol),closest contact
O/N=C/C[SiH3] with fluorobenzene (Fc1ccccc1),19,H···C 2.49 Å